**Binding of pairs of molecules, computed (isolated molecules, best geometry found, against the relaxed molecules far apart, from a machine-learned potential, ±0.004 eV)**

| pair | energy gained on contact (eV) |
| --- | --- |
| NC(=O)/C=C/O with C | 0.074 |
| OCCCCBr with OC=O | 0.355 |
| C/N=C/N(C)C with C | 0.068 |
| [F-] with CS(C)(=O)=O | 1.420 |
| CCl with S=C=S | 0.079 |
| CN(C)C1CC1 with CNC | 0.159 |

16
NC(=O)/C=C/O and C, energy gained on contact 0.074 eV
N 0.414 -2.067 3.034
C -0.026 -1.535 1.858
O -0.988 -1.996 1.266
C 0.766 -0.390 1.367
C 0.409 0.177 0.214
O 1.077 1.227 -0.309
H -0.143 -2.786 3.456
H 1.117 -1.611 3.581
H 1.615 -0.023 1.926
H -0.442 -0.205 -0.337
H 0.659 1.481 -1.135
C -0.888 1.545 -2.978
H -0.154 2.345 -3.050
H -1.545 1.597 -3.840
H -0.389 0.578 -2.977
H -1.481 1.661 -2.075

20
OCCCCBr and OC=O, energy gained on contact 0.355 eV
O -1.230 -0.127 -1.079
C -0.156 -0.988 -1.494
C 1.013 -0.831 -0.546
C 0.815 -1.449 0.839
C -0.154 -0.673 1.708
Br -0.237 -1.460 3.491
H -2.002 -0.323 -1.613
H -0.507 -2.022 -1.495
H 0.147 -0.723 -2.508
H 1.868 -1.318 -1.018
H 1.259 0.228 -0.453
H 1.779 -1.483 1.347
H 0.474 -2.482 0.742
H -1.169 -0.696 1.332
H 0.163 0.355 1.846
O -1.160 2.605 -0.797
C -0.201 3.103 -0.027
O 0.659 2.465 0.522
H -1.069 1.628 -0.842
H -0.292 4.191 0.046

21
C/N=C/N(C)C and C, energy gained on contact 0.068 eV
C -1.472 2.071 0.689
N -0.796 1.171 -0.221
C 0.387 0.833 0.102
N 1.117 -0.103 -0.580
C 0.579 -0.589 -1.832
C 2.558 -0.018 -0.505
H -1.847 2.935 0.141
H -2.334 1.567 1.130
H -0.830 2.426 1.504
H 0.904 1.236 0.979
H 0.664 0.158 -2.628
H 1.125 -1.484 -2.123
H -0.473 -0.823 -1.702
H 2.973 0.666 -1.254
H 2.851 0.333 0.482
H 2.992 -1.004 -0.663
C -1.682 -1.877 1.295
H -1.946 -1.144 0.537
H -1.481 -1.363 2.232
H -2.498 -2.580 1.436
H -0.789 -2.410 0.981